Reaction thermochemistry (computed, isolated molecules, 298.15 K, ±0.04 eV)

reaction,type,heat of reaction (eV),ΔG (eV)
C=C(C)C=CCc1ccc(C(F)(F)F)cc1 ⇌ C=C(C)C#CCc1ccc(C(F)(F)F)cc1 + [H][H] (hydrogen),reverse of the hydrogenation of the C#C bond to C=C,1.815,1.398